**Bond lengths and angles (computed, gas phase, atoms numbered as in the SMILES, hydrogens last)**

NN/C(=N/c1ccnnc1)[C@@H]1c2nnsc2O[C@H]2CCNCC[C@@H]21:

bond: length (Å)
N1-N2: 1.408
N2-C3: 1.370
C3=N4: 1.281
N4-C5: 1.392
C5:C6: 1.384
C6:C7: 1.392
C7:N8: 1.330
N8:N9: 1.336
N9:C10: 1.326
C3-C11: 1.521
C11-C12: 1.489
C12:N13: 1.362
N13:N14: 1.284
N14:S15: 1.705
S15:C16: 1.703
C16-O17: 1.330
O17-C18: 1.467
C18-C19: 1.520
C19-C20: 1.522
C20-N21: 1.456
N21-C22: 1.459
C22-C23: 1.523
C23-C24: 1.532
C10:C5: 1.403
C24-C11: 1.556
C16:C12: 1.369
C24-C18: 1.533

angle: value (degrees)
N1-N2-C3: 120.0
N2-C3-N4: 118.8
N2-C3-C11: 114.7
N4-C3-C11: 126.3
C3-N4-C5: 121.6
N4-C5-C6: 123.9
N4-C5-C10: 120.1
C6-C5-C10: 115.9
C5-C6-C7: 117.1
C6-C7-N8: 124.5
C7-N8-N9: 118.5
N8-N9-C10: 119.8
N9-C10-C5: 124.2
C3-C11-C12: 111.5

CN[C@@H](C)Oc1cc(F)nc(N(C)C)c1:

bond: length (Å)
C1-N2: 1.457
N2-C3: 1.418
C3-C4: 1.511
C3-O5: 1.455
O5-C6: 1.347
C6:C7: 1.395
C7:C8: 1.385
C8-F9: 1.339
C8:N10: 1.302
N10:C11: 1.350
C11-N12: 1.372
N12-C13: 1.445
N12-C14: 1.451
C11:C15: 1.398
C15:C6: 1.393

angle: value (degrees)
C1-N2-C3: 114.5
N2-C3-C4: 111.1
N2-C3-O5: 109.0
C4-C3-O5: 109.3
C3-O5-C6: 119.5
O5-C6-C7: 124.6
O5-C6-C15: 115.7
C7-C6-C15: 119.7
C6-C7-C8: 115.0
C7-C8-F9: 116.9
C7-C8-N10: 127.9
F9-C8-N10: 115.2
C8-N10-C11: 116.6
N10-C11-N12: 116.2

CS(=O)(=O)C[C@@](N)(O)Br:

bond: length (Å)
C1-S2: 1.762
S2=O3: 1.432
S2=O4: 1.439
S2-C5: 1.792
C5-C6: 1.525
C6-N7: 1.428
C6-O8: 1.375
C6-Br9: 2.003

angle: value (degrees)
C1-S2-O3: 108.0
C1-S2-O4: 108.3
C1-S2-C5: 105.4
O3-S2-O4: 119.7
O3-S2-C5: 106.1
O4-S2-C5: 108.5
S2-C5-C6: 115.1
C5-C6-N7: 118.2
C5-C6-O8: 107.8
C5-C6-Br9: 104.7
N7-C6-O8: 109.9
N7-C6-Br9: 105.7
O8-C6-Br9: 110.2